## Electron affinities of radicals, calculated (isolated molecules, 298.15 K, ±0.7 kcal/mol)

radical	anion	electron affinity (kcal/mol)
COc1ccc([N]C(=O)C23CCC2(C#CB(O)O)CCO3)nn1	COc1ccc([N-]C(=O)C23CCC2(C#CB(O)O)CCO3)nn1	77.9
COc1ccc(NC(=O)C23CCC2(C#CB([O])O)CCO3)nn1	COc1ccc(NC(=O)C23CCC2(C#CB([O-])O)CCO3)nn1	84.5
COc1ccc([N]C(=O)c2ccnnc2OC)cc1F	COc1ccc([N-]C(=O)c2ccnnc2OC)cc1F	74.9
COc1ccc(OCC[N]N)cc1	COc1ccc(OCC[N-]N)cc1	6.8
COc1ccc(OCCN[NH])cc1	COc1ccc(OCCN[NH-])cc1	6.5
COc1ccc(OC2=CC=C[N]2)nc1	COc1ccc(Oc2ccc[n-]2)nc1	52.6
COc1ccc2c(c1)SCCCC2C([O])c1ccccn1	COc1ccc2c(c1)SCCCC2C([O-])c1ccccn1	60.3
COc1ccc2onc(C#CBr)c2c1S([NH])(=O)=O	COc1ccc2onc(C#CBr)c2c1S([NH-])(=O)=O	86.3